Geometry and vibrations (computed, gas phase, Å, at the energy minimum)

CC(C)[C@@H]1C[C@@H](C(F)(F)F)CN1, C8H14F3N

26
CC(C)[C@@H]1C[C@@H](C(F)(F)F)CN1 C8H14F3N
H -1.388 -2.619 0.376
C 0.393 -0.042 -1.087
H 1.355 -0.546 -1.167
N 0.416 1.047 0.968
C 0.150 2.116 0.013
H 0.336 -0.602 3.078
H 1.611 1.712 -1.534
C -0.228 1.988 -2.477
C 0.282 -1.433 1.068
C -0.134 -0.159 0.348
C -0.152 -1.407 2.528
H -1.233 -1.273 2.604
H 0.724 3.009 0.248
H -0.013 1.240 1.863
H 0.012 -3.571 0.866
F -0.136 3.322 -2.587
C -0.297 -2.654 0.363
H -1.237 -0.121 0.322
C 0.572 1.474 -1.315
F 0.194 1.468 -3.637
H -0.913 2.385 -0.033
H 1.375 -1.479 1.028
H 0.026 -2.716 -0.675
F -1.533 1.694 -2.371
H 0.102 -2.344 3.022
H -0.284 -0.490 -1.811

Vibrational wavenumbers, cm⁻¹: 28, 62, 97, 130, 168, 213, 238, 245, 270, 290, 372, 376, 396, 450, 486, 516, 574, 584, 653, 682, 794, 845, 890, 919, 931, 950, 973, 975, 1019, 1043, 1062, 1119, 1127, 1152, 1168, 1184, 1204, 1207, 1238, 1247, 1301, 1305, 1309, 1318, 1339, 1356, 1386, 1404, 1408, 1422, 1432, 1455, 1495, 1498, 1504, 1513, 1523, 1526, 2918, 2985, 3025, 3028, 3033, 3072, 3099, 3101, 3105, 3115, 3116, 3117, 3131, 3542
Zero-point energy: 579 kJ/mol
Entropy at 298.15 K (vibrations below 60 cm^-1 counted as 60): 451.6 J/(mol K)
Rotational constants (GHz): 1.965, 0.486, 0.433

CC(C)[C@@H]1C[C@H](C(N)=O)[C@@H](Cl)N1, C8H15ClN2O

27
CC(C)[C@@H]1C[C@H](C(N)=O)[C@@H](Cl)N1 C8H15ClN2O
H 2.718 -0.397 -0.826
Cl -1.823 -2.437 -1.555
H 1.532 3.133 -0.914
C 2.370 0.548 -1.243
H 0.895 -1.792 -0.896
H -0.168 2.811 -0.579
H 3.177 1.272 -1.138
H 0.508 -1.125 1.910
C -0.048 0.071 -0.741
N 0.285 -1.284 -0.271
H -2.832 -1.098 0.606
H -0.793 -2.899 0.508
N -0.217 -1.057 2.605
H 1.300 1.112 0.529
O -2.420 -0.750 3.022
H -1.098 1.157 0.836
C -1.512 -0.909 2.228
C 0.722 2.422 -1.072
C -1.314 0.410 0.072
H 2.187 0.407 -2.310
H -0.301 0.043 -1.807
C 1.108 1.044 -0.547
C -0.935 -1.958 -0.012
H 0.521 2.377 -2.144
C -1.769 -0.918 0.726
H -2.095 0.809 -0.570
H 0.001 -0.994 3.582

Vibrational wavenumbers, cm⁻¹: 36, 47, 77, 115, 155, 204, 217, 231, 246, 294, 304, 334, 349, 387, 413, 438, 488, 554, 632, 658, 713, 774, 780, 811, 859, 877, 911, 932, 971, 977, 986, 1025, 1036, 1092, 1112, 1146, 1167, 1171, 1202, 1236, 1262, 1263, 1302, 1316, 1324, 1336, 1352, 1376, 1387, 1406, 1409, 1424, 1450, 1496, 1499, 1504, 1513, 1523, 1616, 1763, 2992, 3019, 3028, 3033, 3072, 3101, 3107, 3114, 3119, 3130, 3143, 3151, 3554, 3563, 3715
Zero-point energy: 612 kJ/mol
Entropy at 298.15 K (vibrations below 60 cm^-1 counted as 60): 469.5 J/(mol K)
Rotational constants (GHz): 0.915, 0.631, 0.461

CC(C)[C@@H]1C[C@@H]([C@@H](O)CCO)[C@@H](C(C)(C)C)[C@@H]2CC[C@H](Cl)[C@@H]2CN1, C20H38ClNO2

62
CC(C)[C@@H]1C[C@@H]([C@@H](O)CCO)[C@@H](C(C)(C)C)[C@@H]2CC[C@H](Cl)[C@@H]2CN1 C20H38ClNO2
H -2.412 2.351 1.977
H 4.663 0.752 -0.213
H -0.805 0.527 -2.236
C 2.862 -0.188 -0.908
H 3.271 1.825 -0.159
O 1.711 -1.089 1.901
C -0.992 -1.314 -1.109
H 2.861 -0.479 -3.087
H -3.161 3.319 -0.814
C 0.748 -1.796 -2.673
H 0.893 -2.154 -0.543
H -3.331 0.296 -0.862
O 0.890 -1.353 4.541
C 0.155 0.412 2.981
H -4.268 0.688 1.637
H -1.070 -3.457 -1.108
H 2.977 1.205 -2.576
H -1.963 0.228 1.022
C -1.909 1.092 0.343
H -0.289 2.100 -0.655
H -4.834 2.357 1.729
C 3.596 0.796 0.009
C -1.331 -2.639 -1.778
C -1.599 -0.089 -1.817
H 1.631 -1.518 2.762
H -1.026 -2.248 -3.871
H -3.452 4.209 0.687
C -0.449 1.574 0.289
H 4.369 0.133 -2.427
H -1.347 -1.338 -0.082
H 0.993 1.063 3.250
H 1.687 -2.321 -2.827
H 1.543 -0.811 4.989
H -0.301 -1.046 1.492
H -1.804 3.911 0.143
C 0.548 -1.351 -1.201
H 3.460 0.548 1.060
H -0.540 0.080 4.997
C -4.243 1.658 1.137
C 3.283 0.185 -2.338
N -2.438 0.757 -0.979
C -2.814 2.167 0.974
C -2.803 3.480 0.201
H 1.047 0.688 -1.562
C -0.471 -2.673 -3.036
H -2.216 -0.404 -2.658
C -0.192 -0.504 4.143
H -4.736 1.559 0.169
Cl -3.080 -2.864 -2.103
C 0.513 -0.345 1.703
H -0.201 -3.692 -3.307
H -0.357 2.340 1.061
H 1.533 1.259 0.853
H 3.144 -1.903 0.402
C 3.411 -1.586 -0.601
H -0.712 1.052 2.810
C 0.741 0.593 0.515
H 4.500 -1.559 -0.679
C 1.285 -0.059 -0.797
H -0.995 -1.183 3.856
H 3.059 -2.333 -1.310
H 0.765 -0.914 -3.315

Vibrational wavenumbers, cm⁻¹: 38, 50, 55, 72, 80, 85, 96, 104, 107, 132, 146, 167, 192, 201, 217, 219, 223, 237, 252, 257, 258, 266, 278, 290, 297, 304, 311, 325, 336, 365, 378, 384, 391, 414, 422, 438, 447, 459, 486, 502, 521, 543, 566, 592, 614, 630, 640, 673, 772, 786, 804, 824, 841, 846, 855, 877, 897, 907, 928, 935, 942, 951, 954, 958, 961, 970, 977, 983, 987, 1009, 1009, 1024, 1046, 1054, 1063, 1066, 1075, 1096, 1100, 1120, 1129, 1135, 1139, 1147, 1162, 1169, 1190, 1199, 1217, 1227, 1235, 1244, 1253, 1256, 1262, 1270, 1281, 1284, 1304, 1305, 1309, 1316, 1322, 1331, 1344, 1350, 1354, 1356, 1359, 1363, 1378, 1383, 1392, 1394, 1397, 1399, 1402, 1407, 1413, 1416, 1420, 1423, 1427, 1428, 1466, 1475, 1487, 1488, 1494, 1495, 1498, 1498, 1505, 1507, 1510, 1514, 1515, 1518, 1519, 1524, 1528, 1536, 2940, 3000, 3004, 3010, 3021, 3024, 3026, 3028, 3032, 3033, 3039, 3039, 3040, 3055, 3063, 3071, 3072, 3085, 3087, 3093, 3094, 3094, 3097, 3100, 3101, 3106, 3106, 3109, 3114, 3122, 3126, 3127, 3132, 3144, 3163, 3524, 3724, 3836
Zero-point energy: 1488 kJ/mol
Entropy at 298.15 K (vibrations below 60 cm^-1 counted as 60): 709.3 J/(mol K)
Rotational constants (GHz): 0.204, 0.195, 0.141

CC(C)[C@@H]1C[C@@H]([C@@H](O)CCO)[C@@H](C(C)(C)C)[C@H]2CC[C@@H](Cl)[C@@H]2CN1, C20H38ClNO2

62
CC(C)[C@@H]1C[C@@H]([C@@H](O)CCO)[C@@H](C(C)(C)C)[C@H]2CC[C@@H](Cl)[C@@H]2CN1 C20H38ClNO2
H -1.221 3.625 0.748
H 0.638 1.897 1.152
H 1.230 -1.734 0.176
H -3.256 3.016 -0.510
H 1.038 -3.838 -0.495
H -0.309 3.733 -0.751
H 1.199 2.929 -1.789
H -1.413 -3.589 -0.408
C 1.877 0.329 -1.728
H -2.667 -0.379 -2.431
C 0.950 -0.231 2.508
H -0.882 -0.045 1.520
O 0.884 1.006 3.229
H -0.116 -2.262 1.154
C -0.878 -3.069 -1.213
H -1.185 -2.677 -3.316
H -2.686 -2.715 -2.390
C 0.466 -3.762 -1.417
C -1.457 1.171 -1.578
H 0.889 -2.318 3.020
C -2.461 0.024 -1.428
H 0.761 -2.139 5.397
C -0.924 1.684 -0.215
C 0.427 1.163 0.368
C -0.718 -1.607 -0.772
C -2.392 3.359 -1.087
H 1.814 -0.727 -1.481
C 2.946 0.942 0.393
H 0.335 -0.433 5.339
C 0.157 -0.145 1.188
H -3.401 0.430 -1.043
H -0.041 1.196 3.409
H 2.416 -0.016 4.658
H -1.848 -4.216 -2.771
H 2.011 -0.366 2.326
C 1.736 1.244 -0.502
H 2.906 1.506 1.326
H -0.268 -1.072 -1.610
H -0.653 0.855 -2.231
H -2.593 4.367 -1.440
H 3.021 -0.119 0.628
N -2.012 -0.983 -0.481
C 0.203 -1.487 0.452
C -2.168 2.372 -2.224
C 0.926 -1.211 4.851
Cl -1.125 3.129 -3.487
H 1.852 3.405 -0.210
C 1.925 2.676 -1.018
H 0.317 -4.771 -1.801
H 2.917 2.767 -1.463
O 2.307 -0.920 4.966
C -1.702 -3.173 -2.492
H -3.077 2.093 -2.752
H -2.725 -1.687 -0.358
H 1.069 -3.216 -2.147
H 1.159 0.554 -2.513
H -0.610 -1.463 3.376
H -1.672 1.348 0.510
H 2.867 0.498 -2.156
C -1.122 3.212 -0.257
C 0.482 -1.382 3.404
H 3.860 1.220 -0.133

Vibrational wavenumbers, cm⁻¹: 36, 42, 43, 54, 66, 73, 84, 94, 121, 126, 148, 173, 206, 218, 224, 232, 238, 244, 258, 259, 269, 283, 294, 304, 315, 320, 332, 337, 359, 374, 379, 394, 402, 410, 414, 419, 427, 444, 473, 489, 502, 521, 557, 567, 622, 643, 652, 697, 723, 729, 743, 808, 834, 849, 870, 882, 883, 914, 927, 931, 942, 947, 953, 960, 963, 970, 971, 976, 1005, 1017, 1036, 1038, 1052, 1053, 1067, 1076, 1082, 1096, 1101, 1104, 1120, 1133, 1147, 1163, 1176, 1180, 1192, 1196, 1202, 1210, 1212, 1218, 1235, 1246, 1254, 1260, 1269, 1280, 1295, 1300, 1308, 1324, 1332, 1338, 1341, 1344, 1348, 1356, 1360, 1373, 1375, 1380, 1384, 1398, 1401, 1404, 1404, 1406, 1410, 1416, 1422, 1424, 1431, 1436, 1453, 1482, 1483, 1485, 1492, 1493, 1496, 1501, 1502, 1504, 1508, 1511, 1514, 1515, 1521, 1524, 1525, 1539, 2949, 2986, 3000, 3008, 3017, 3022, 3025, 3026, 3027, 3028, 3029, 3031, 3033, 3034, 3041, 3069, 3075, 3083, 3089, 3094, 3097, 3100, 3102, 3103, 3107, 3107, 3114, 3114, 3119, 3126, 3126, 3141, 3148, 3157, 3165, 3541, 3807, 3818
Zero-point energy: 1488 kJ/mol
Entropy at 298.15 K (vibrations below 60 cm^-1 counted as 60): 710.2 J/(mol K)
Rotational constants (GHz): 0.267, 0.160, 0.128